**Conformers, calculated (isolated molecules, atoms numbered as in the SMILES, hydrogens last, ±0.4 kJ/mol)**

O=C1OCC[C@@H]1c1ccc(C(F)(F)F)cc1

conformer: shape | relative energy (kJ/mol)
- 1: C5-C6-C7-C8 96°; C9-C10-C11-F12 152° | 0.0
- 2: C5-C6-C7-C8 80°; C9-C10-C11-F12 153° | 2.2

O=C1OCC[C@@H]1c1ccc(Cl)cc1

conformer: shape; relative energy (kJ/mol)
- 1: C5-C6-C7-C8 -81°; 0.0
- 2: C5-C6-C7-C8 80°; 1.9

O=C1OCC[C@@H]1c1ccc(F)cc1

- 1: C5-C6-C7-C8 96°; 0.0
- 2: C5-C6-C7-C8 80°; 2.0
- 3: C5-C6-C7-C8 173°; 3.1

O=C1OCC[C@@H]1c1ccc([N+](=O)[O-])cc1

conformer: shape | relative energy (kJ/mol)
- 1: C5-C6-C7-C8 98°; C9-C10-N11-O12 -180° | 0.0
- 2: C5-C6-C7-C8 83°; C9-C10-N11-O12 1° | 2.8

O=C1OCC[C@@H]1c1ccco1

conformer: shape; relative energy (kJ/mol)
- 1: C5-C6-C7-C8 -120°; 0.0
- 2: C5-C6-C7-C8 -126°; 0.5
- 3: C5-C6-C7-C8 133°; 1.9

O=C[C@@H]1C(=O)OC[C@@H]1CF

conformer: shape | relative energy (kJ/mol)
- 1: O1-C2-C3-C4 146°; C7-C8-C9-F10 59° | 0.0
- 2: O1-C2-C3-C4 116°; C7-C8-C9-F10 73° | 4.4
- 3: O1-C2-C3-C4 -137°; C7-C8-C9-F10 -177° | 9.1
- 4: O1-C2-C3-C4 -146°; C7-C8-C9-F10 -54° | 10.4
- 5: O1-C2-C3-C4 35°; C7-C8-C9-F10 174° | 15.1